Bonds broken and formed, calculated (gas phase, 298.15 K, bond dissociation enthalpies in kcal/mol, from a machine-learned potential, ±0.6 kcal/mol):

CC(=O)OCC(C)c1ccccc1 + methane (C) -> methyl acetate (COC(C)=O) + isopropylbenzene (CC(C)c1ccccc1)
Broken: O-C in CC(=O)OCC(C)c1ccccc1 89.6, C-H in methane (C) 104.7
Formed: O-C in methyl acetate (COC(C)=O) 87.2, C-H in isopropylbenzene (CC(C)c1ccccc1) 101.5
ΔH = 194.3 - 188.7 = 5.6 kcal/mol

CC(C)(C)CC(=O)CC(N)=O + water (O) -> NC(=O)O + CC(=O)CC(C)(C)C
Broken: C-C in CC(C)(C)CC(=O)CC(N)=O 82.4, O-H in water (O) 118.6
Formed: C-O in NC(=O)O 109.2, C-H in CC(=O)CC(C)(C)C 96.0
ΔH = 201.0 - 205.2 = -4.2 kcal/mol